# Reaction thermochemistry, calculated (gas phase, 298.15 K, ±1.7 kJ/mol)

reaction	type	ΔH (kJ/mol)
C1C2CC12 + ClCl -> ClC1C2CC12 + Cl	chlorination of a saturated carbon	-129.5
C1C2CC12 + ClCl -> ClC12CC1C2 + Cl	chlorination of a saturated carbon	-111.2
C1C2CC12 + [H][H] -> CC1CC1	opening of the four-membered ring with hydrogen	-199.6
C1C2CC12 + [H][H] -> C1CCC1	opening of the three-membered ring with hydrogen	-198.0